# Bond dissociation enthalpy by substituent, computed (isolated molecules, 298.15 K, ±1.9 kJ/mol)

substituent: molecule, product, bond dissociation enthalpy (kJ/mol)
- nitro: CC(CBr)C[N+](=O)[O-], C[CH]C[N+](=O)[O-] + [CH2]Br, 369
- isopropyl: CC(C)CC(C)CBr, C[CH]CC(C)C + [CH2]Br, 371
- H: CC(C)CBr, C[CH]C + [CH2]Br, 371
- methyl: CCC(C)CBr, C[CH]CC + [CH2]Br, 371
- benzyl: CC(CBr)CCc1ccccc1, C[CH]CCc1ccccc1 + [CH2]Br, 373
- dimethylamino: CC(CBr)CN(C)C, C[CH]CN(C)C + [CH2]Br, 374
- fluoro: CC(CF)CBr, C[CH]CF + [CH2]Br, 374
- carboxy: CC(CBr)CC(=O)O, C[CH]CC(=O)O + [CH2]Br, 375
- acetoxy: CC(=O)OCC(C)CBr, C[CH]COC(C)=O + [CH2]Br, 375
- hydroxy: CC(CO)CBr, C[CH]CO + [CH2]Br, 376
- ethynyl: C#CCC(C)CBr, C#CC[CH]C + [CH2]Br, 377
- acetamido: CC(=O)NCC(C)CBr, C[CH]CNC(C)=O + [CH2]Br, 380

- benzyl: CCC(C)CCc1ccccc1, [CH2]C(CC)CCc1ccccc1 + [H], 423
- ethyl: CCCC(C)CC, [CH2]C(CC)CCC + [H], 423
- amino: CCC(C)CN, [CH2]C(CC)CN + [H], 423
- isopropyl: CCC(C)CC(C)C, [CH2]C(CC)CC(C)C + [H], 424
- methylthio: CCC(C)CSC, [CH2]C(CC)CSC + [H], 424
- dimethylamino: CCC(C)CN(C)C, [CH2]C(CC)CN(C)C + [H], 425
- methoxy: CCC(C)COC, [CH2]C(CC)COC + [H], 425
- formyl: CCC(C)CC=O, [CH2]C(CC)CC=O + [H], 425
- trifluoromethyl: CCC(C)CC(F)(F)F, [CH2]C(CC)CC(F)(F)F + [H], 426
- methylsulfonyl: CCC(C)CS(C)(=O)=O, [CH2]C(CC)CS(C)(=O)=O + [H], 427
- fluoro: CCC(C)CF, [CH2]C(CC)CF + [H], 429
- cyano: CCC(C)CC#N, [CH2]C(CC)CC#N + [H], 429

substituent: molecule | product | bond dissociation enthalpy (kJ/mol)
- methylthio: CSc1ccc(C2CC2)cc1 | CSc1c[c]c(C2CC2)cc1 + [H] | 468
- ethyl: CCc1ccc(C2CC2)cc1 | CCc1c[c]c(C2CC2)cc1 + [H] | 468
- H: cyclopropylbenzene, c1ccc(C2CC2)cc1 | [c]1ccccc1C1CC1 + [H] | 469
- mercapto: Sc1ccc(C2CC2)cc1 | Sc1c[c]c(C2CC2)cc1 + [H] | 469
- propynyl: CC#Cc1ccc(C2CC2)cc1 | CC#Cc1c[c]c(C2CC2)cc1 + [H] | 469
- bromo: Brc1ccc(C2CC2)cc1 | Brc1c[c]c(C2CC2)cc1 + [H] | 469
- methylsulfinyl: CS(=O)c1ccc(C2CC2)cc1 | CS(=O)c1c[c]c(C2CC2)cc1 + [H] | 470
- fluoro: (4-fluorophenyl)cyclopropane, Fc1ccc(C2CC2)cc1 | Fc1c[c]c(C2CC2)cc1 + [H] | 470
- carboxymethyl: O=C(O)Cc1ccc(C2CC2)cc1 | O=C(O)Cc1c[c]c(C2CC2)cc1 + [H] | 470
- methylsulfonyl: CS(=O)(=O)c1ccc(C2CC2)cc1 | CS(=O)(=O)c1c[c]c(C2CC2)cc1 + [H] | 471
- nitroamino: O=[N+]([O-])Nc1ccc(C2CC2)cc1 | O=[N+]([O-])Nc1c[c]c(C2CC2)cc1 + [H] | 471
- cyano: (4-cyanophenyl)cyclopropane, N#Cc1ccc(C2CC2)cc1 | N#Cc1c[c]c(C2CC2)cc1 + [H] | 471